Geometry and vibrations of O=C[C@H](Cc1ccncc1)B(O)O, C8H10BNO3, calculated (isolated molecules, Å, at the energy minimum)

23
O=C[C@H](Cc1ccncc1)B(O)O
O 0.0119 -1.3806 2.7702
C -0.6981 -1.0988 1.8279
C -0.9960 0.3025 1.3687
C -1.4094 0.3328 -0.1151
C -0.3191 -0.1612 -1.0284
C 0.7455 0.6558 -1.4062
C 1.7395 0.1385 -2.2269
N 1.7494 -1.1141 -2.6915
C 0.7259 -1.8900 -2.3314
C -0.3164 -1.4655 -1.5153
B 0.1044 1.3746 1.7950
O 0.0534 2.5917 1.1816
O 1.0255 1.1443 2.7554
H -1.1926 -1.9103 1.2665
H -1.8850 0.5856 1.9539
H -2.2990 -0.2837 -0.2600
H -1.6747 1.3558 -0.3770
H 0.7951 1.6819 -1.0707
H 2.5700 0.7624 -2.5314
H 0.7367 -2.9015 -2.7173
H -1.1224 -2.1474 -1.2772
H 0.7139 3.1887 1.5414
H 0.9414 0.2385 3.0877

Frequencies (harmonic, cm-1): 20, 35, 76, 97, 132, 180, 226, 254, 340, 368, 385, 393, 429, 495, 542, 601, 648, 657, 679, 710, 765, 794, 810, 850, 894, 906, 946, 984, 1007, 1009, 1030, 1039, 1080, 1094, 1111, 1115, 1166, 1220, 1240, 1248, 1258, 1296, 1364, 1371, 1393, 1434, 1446, 1451, 1497, 1532, 1608, 1648, 1753, 2946, 2973, 3045, 3110, 3168, 3174, 3186, 3206, 3683, 3848
Zero-point energy: 112.9 kcal/mol
Entropy at 298.15 K (vibrations below 60 cm^-1 counted as 60): 453.8 J/(mol K)
Rotational constants (GHz): 1.253, 0.559, 0.483